Computed isomers (isolated molecules, 298.15 K):

C6H10BrNO3 (±0.9 kJ/mol)

{"isomer": "COC(=O)C/C(=N\\CBr)OC", "delta_h_relative_to_the_lowest_isomer_listed_kj_per_mol": 0}
{"isomer": "COC(=O)C/C(=N/CBr)OC", "delta_h_relative_to_the_lowest_isomer_listed_kj_per_mol": 21}

C4H5FO4 (±1.7 kJ/mol)

{"isomer": "O=CCOC(=O)[C@H](O)F", "delta_h_relative_to_the_lowest_isomer_listed_kj_per_mol": 0}
{"isomer": "O=C[C@]1(O)CO[C@H](F)O1", "delta_h_relative_to_the_lowest_isomer_listed_kj_per_mol": 10}

C8H9BO3 (±0.9 kJ/mol)

{"isomer": "C=C/C=C(\\B(O)O)C(=O)C#CC", "delta_h_relative_to_the_lowest_isomer_listed_kj_per_mol": 0}
{"isomer": "C=C/C=C(/B(O)O)C(=O)C#CC", "delta_h_relative_to_the_lowest_isomer_listed_kj_per_mol": 14}

C16H28N2O3S (±1.3 kJ/mol)

{"isomer": "CC[C@H]1CC[C@H](C(=O)N2CCCC2)[C@@H](S(=O)(=O)NC2CC2)C1", "delta_h_relative_to_the_lowest_isomer_listed_kj_per_mol": 0}
{"isomer": "CC[C@H]1CC[C@@H](C(=O)N2CCCC2)[C@H](S(=O)(=O)NC2CC2)C1", "delta_h_relative_to_the_lowest_isomer_listed_kj_per_mol": 13}
{"isomer": "CC[C@H]1CC[C@H](C(=O)N2CCCC2)[C@H](S(=O)(=O)NC2CC2)C1", "delta_h_relative_to_the_lowest_isomer_listed_kj_per_mol": 18}
{"isomer": "CC[C@H]1CC[C@@H](C(=O)N2CCCC2)[C@@H](S(=O)(=O)NC2CC2)C1", "delta_h_relative_to_the_lowest_isomer_listed_kj_per_mol": 29}

C5H7FO3 (±0.8 kJ/mol)

{"isomer": "COC(=O)[C@H](O)/C=C/F", "delta_h_relative_to_the_lowest_isomer_listed_kj_per_mol": 0}
{"isomer": "COC(=O)[C@H](O)/C=C\\F", "delta_h_relative_to_the_lowest_isomer_listed_kj_per_mol": 3}

C6H10 (±0.7 kJ/mol)

{"isomer": "C/C=C/C1CC1", "delta_h_relative_to_the_lowest_isomer_listed_kj_per_mol": 0}
{"isomer": "C/C=C\\C1CC1", "delta_h_relative_to_the_lowest_isomer_listed_kj_per_mol": 7}

C13H13NOS (±1.1 kJ/mol)

{"isomer": "CS[C@H]1CC[C@@H](c2ccc(C#N)cc2)C1=O", "delta_h_relative_to_the_lowest_isomer_listed_kj_per_mol": 0}
{"isomer": "CS[C@H]1CC[C@H](c2ccc(C#N)cc2)C1=O", "delta_h_relative_to_the_lowest_isomer_listed_kj_per_mol": 7}

C15H29N3O5 (±1.4 kJ/mol)

{"isomer": "CCO[C@H]1NCNC[C@@H]1C(=O)N[C@H]1CC[C@](CO)(CCO)CO1", "delta_h_relative_to_the_lowest_isomer_listed_kj_per_mol": 0}
{"isomer": "CCO[C@H]1NCNC[C@@H]1C(=O)N[C@H]1CC[C@@](CO)(CCO)CO1", "delta_h_relative_to_the_lowest_isomer_listed_kj_per_mol": 1}